## Reaction energies, calculated (gas phase, 298.15 K, ±0.5 to 1 kcal/mol)

| reaction | heat of reaction (kcal/mol) | ΔG (kcal/mol) | log10 K |
| --- | --- | --- | --- |
| Nc1ccc(COC=O)cc1 + O[N+](=O)[O-] -> Nc1ccc(COC=O)cc1[N+](=O)[O-] + O | -32.2 | -30.4 | 22.3 |
| Nc1ccc(COC=O)cc1 + ClCl -> Nc1ccc(C(Cl)OC=O)cc1 + Cl | -28.9 | -28.4 | 20.8 |
| Nc1ccc(COC=O)cc1 + ClCl -> Nc1ccc(COC=O)cc1Cl + Cl | -30.4 | -29.6 | 21.7 |
| Nc1ccc(COC=O)cc1 + OO -> Nc1ccc(COC(=O)O)cc1 + O | -81.4 | -80.0 | 58.6 |
| CSc1cnns1 + O[N+](=O)[O-] -> CSc1snnc1[N+](=O)[O-] + O | -20.3 | -18.8 | 13.8 |
| CSc1cnns1 + ClCl -> CSc1snnc1Cl + Cl | -25.7 | -25.2 | 18.5 |
| CSc1cnns1 + OO -> CS(=O)c1cnns1 + O | -47.0 | -45.6 | 33.4 |
| CSc1cnns1 + ClCl -> ClCSc1cnns1 + Cl | -25.0 | -24.4 | 17.9 |
| CSCC(=O)OCF + C -> CC(=O)OCF + CSC | 1.4 | -0.8 | 0.6 |
| CSCC(=O)OCF + O -> CSCC(=O)O + OCF | 0.0 | -1.3 | 0.9 |
| CSCC(=O)OCF + OO -> CS(=O)CC(=O)OCF + O | -51.0 | -49.2 | 36.1 |
| CSCC(=O)OCF + ClCl -> O=C(CSCCl)OCF + Cl | -26.9 | -25.9 | 19.0 |
| CN(C=Cc1ccc(C(F)(F)F)cc1)CF + Cl -> CN(CF)CC(Cl)c1ccc(C(F)(F)F)cc1 | -6.3 | 4.8 | -3.5 |
| CN(C=Cc1ccc(C(F)(F)F)cc1)CF + O[N+](=O)[O-] -> CN(C=Cc1ccc(C(F)(F)F)c([N+](=O)[O-])c1)CF + O | -22.9 | -21.0 | 15.4 |
| CN(C=Cc1ccc(C(F)(F)F)cc1)CF + O -> CN(CF)CC(O)c1ccc(C(F)(F)F)cc1 | -3.3 | 9.2 | -6.7 |
| CN(C=Cc1ccc(C(F)(F)F)cc1)CF + ClCl -> FCN(C=Cc1ccc(C(F)(F)F)cc1)CCl + Cl | -28.9 | -28.4 | 20.8 |
| CC(C(=O)O)[Si](C)(C)C -> CC[Si](C)(C)C + O=C=O | -3.6 | -14.8 | 10.9 |
| CC(C(=O)O)[Si](C)(C)C + CN -> CNC(=O)C(C)[Si](C)(C)C + O | -5.9 | -5.5 | 4.0 |
| CC(C(=O)O)[Si](C)(C)C + CO -> COC(=O)C(C)[Si](C)(C)C + O | -4.9 | -3.7 | 2.7 |
| CC(C(=O)O)[Si](C)(C)C + ClCl -> CC(Cl)(C(=O)O)[Si](C)(C)C + Cl | -26.5 | -25.6 | 18.7 |
| CSNC(N)=O + ClCl -> NC(=O)NSCCl + Cl | -26.3 | -25.7 | 18.9 |
| CSNC(N)=O + O -> CSNC(=O)O + N | 2.7 | 2.7 | -2.0 |
| CSNC(N)=O + O -> CSN + NC(=O)O | 3.5 | 2.1 | -1.6 |